Calculated tautomers (gas phase, 298.15 K, from a machine-learned potential, ±1.7 kJ/mol):

| tautomer A | tautomer B | ΔH (A to B) (kJ/mol) | ΔG (A to B) (kJ/mol) | B at equilibrium (%) |
| --- | --- | --- | --- | --- |
| C#CCC(N)C=C(O)O | C#CCC(N)CC(=O)O | -82 | -81 | >99 |
| C=C(C)CC(=N)C(O)O | C=C(C)CC(N)C(=O)O | -91 | -88 | >99 |
| C=C(C)CC(N)=C(O)O | C=C(C)CC(N)C(=O)O | -89 | -87 | >99 |
| C=C(C)C=C(N)C(O)O | C=C(C)CC(N)C(=O)O | -82 | -81 | >99 |
| C=CCC(N)C=C(O)O | C=CCC(N)CC(=O)O | -87 | -86 | >99 |